## Computed deprotonation enthalpies (isolated molecules, 298.15 K, ±0.6 kcal/mol)

### Cc1c[nH]nc1CC1CCc2ncccc2CC1NCNO

ion formed	atom	deprotonation enthalpy (kcal/mol)
Cc1c[n-]nc1CC1CCc2ncccc2CC1NCNO	N	337.0
Cc1c[nH]nc1CC1CCc2ncccc2CC1NCN[O-]	O	364.3
Cc1c[nH]nc1CC1CCc2ncccc2CC1[N-]CNO	N	369.6
Cc1c[nH]nc1CC1CCc2ncccc2CC1NC[N-]O	N	375.4

### CS(=O)(=O)c1nc(CN)c[nH]1

ion formed	atom	deprotonation enthalpy (kcal/mol)
CS(=O)(=O)c1nc(CN)c[n-]1	N	330.8
[CH2-]S(=O)(=O)c1nc(CN)c[nH]1	C	357.3
CS(=O)(=O)c1nc(C[NH-])c[nH]1	N	384.8

### CN(C)CNC(=O)OCCc1ccccc1

ion formed	atom	deprotonation enthalpy (kcal/mol)
CN(C)C[N-]C(=O)OCCc1ccccc1	N	354.4

### NC=CC=CC(N)=O

ion formed	atom	deprotonation enthalpy (kcal/mol)
[NH-]C=CC=CC(N)=O	N	346.6
[NH-]C(=O)C=CC=CN	N	361.0